# Effects of one substituent, computed (gas phase, 298.15 K, ±0.6 kcal/mol)

## Addition of hydrogen cyanide to the carbonyl group with C#N

{"substituent": "acetamido", "molecule": "CC(=O)NCC(=O)CN", "product": "CC(=O)NCC(O)(C#N)CN", "reaction_enthalpy_kcal_per_mol": -14.5}
{"substituent": "4-fluorophenyl", "molecule": "NCC(=O)Cc1ccc(F)cc1", "product": "N#CC(O)(CN)Cc1ccc(F)cc1", "reaction_enthalpy_kcal_per_mol": -14.5}
{"substituent": "cyano", "molecule": "N#CCC(=O)CN", "product": "N#CCC(O)(C#N)CN", "reaction_enthalpy_kcal_per_mol": -14.3}
{"substituent": "carbamoyl", "molecule": "NCC(=O)CC(N)=O", "product": "N#CC(O)(CN)CC(N)=O", "reaction_enthalpy_kcal_per_mol": -13.9}
{"substituent": "tert-butyl", "molecule": "CC(C)(C)CC(=O)CN", "product": "CC(C)(C)CC(O)(C#N)CN", "reaction_enthalpy_kcal_per_mol": -12.1}

## Bond dissociation enthalpy

{"substituent": "carbamoyl", "molecule": "C#Cc1ccc2ccc(C(N)=O)cc2n1", "product": "C#Cc1ccc2ccc(C(N)=O)[c]c2n1 + [H]", "bond_dissociation_enthalpy_kcal_per_mol": 113.2}
{"substituent": "tert-butyl", "molecule": "C#Cc1ccc2ccc(C(C)(C)C)cc2n1", "product": "C#Cc1ccc2ccc(C(C)(C)C)[c]c2n1 + [H]", "bond_dissociation_enthalpy_kcal_per_mol": 113.8}
{"substituent": "formyl", "molecule": "C#Cc1ccc2ccc(C=O)cc2n1", "product": "C#Cc1ccc2ccc(C=O)[c]c2n1 + [H]", "bond_dissociation_enthalpy_kcal_per_mol": 115.9}
{"substituent": "chloro", "molecule": "C#Cc1ccc2ccc(Cl)cc2n1", "product": "C#Cc1ccc2ccc(Cl)[c]c2n1 + [H]", "bond_dissociation_enthalpy_kcal_per_mol": 116.9}
{"substituent": "acetoxy", "molecule": "C#Cc1ccc2ccc(OC(C)=O)cc2n1", "product": "C#Cc1ccc2ccc(OC(C)=O)[c]c2n1 + [H]", "bond_dissociation_enthalpy_kcal_per_mol": 117.3}

## Deprotonation enthalpy

{"substituent": "acetyl", "molecule": "CC(=O)c1cccc(C(=O)Cc2ccccc2)c1", "product": "CC(=O)c1cccc(C(=O)[CH-]c2ccccc2)c1", "deprotonation_enthalpy_kcal_per_mol": 340.2}
{"substituent": "ethynyl", "molecule": "C#Cc1cccc(C(=O)Cc2ccccc2)c1", "product": "C#Cc1cccc(C(=O)[CH-]c2ccccc2)c1", "deprotonation_enthalpy_kcal_per_mol": 342.4}
{"substituent": "hydroxy", "molecule": "O=C(Cc1ccccc1)c1cccc(O)c1", "product": "O=C([CH-]c1ccccc1)c1cccc(O)c1", "deprotonation_enthalpy_kcal_per_mol": 343.5}
{"substituent": "methyl", "molecule": "Cc1cccc(C(=O)Cc2ccccc2)c1", "product": "Cc1cccc(C(=O)[CH-]c2ccccc2)c1", "deprotonation_enthalpy_kcal_per_mol": 345.7}
{"substituent": "ethyl", "molecule": "CCc1cccc(C(=O)Cc2ccccc2)c1", "product": "CCc1cccc(C(=O)[CH-]c2ccccc2)c1", "deprotonation_enthalpy_kcal_per_mol": 345.9}